Tautomeric equilibria (computed, gas phase, 298.15 K, from a machine-learned potential, ±0.5 kcal/mol)

tautomer A: tautomer B; ΔH (A to B) (kcal/mol); ΔG (A to B) (kcal/mol)
Cc1ccc(C[N+](=O)[O-])cc1: Cc1ccc(C=[N+]([O-])O)cc1; 7.4; 7.7